Enthalpies of isomers (calculated, isolated molecules, 298.15 K, ±0.2 kcal/mol):

**C10H12N2O2**

isomer                          ΔH relative to the lowest isomer listed (kcal/mol)
Nc1ccc(/C(C[C@@H]2CO2)=N/O)cc1  0.0
Nc1ccc(/C(C[C@@H]2CO2)=N\O)cc1  2.5

**C9H18OS**

isomer                   ΔH relative to the lowest isomer listed (kcal/mol)
CCO[C@@H]1CCCC[C@H]1SC   0.0
CCO[C@@H]1CCCC[C@@H]1SC  0.8